Reaction enthalpies from bond strengths (computed, isolated molecules, 298.15 K, bond dissociation enthalpies in kJ/mol, from a machine-learned potential, ±2 kJ/mol):

CC(O)C(O)OC(F)(F)F + hydrogen chloride (Cl) -> OC(Cl)OC(F)(F)F + ethanol (CCO): ΔH 67.3 kJ/mol
  broken: C-C in CC(O)C(O)OC(F)(F)F 376.7, Cl-H in hydrogen chloride (Cl) 431.1
  formed: C-Cl in OC(Cl)OC(F)(F)F 344.3, C-H in ethanol (CCO) 396.2

O=C(O)CC(CO)CO + water (O) -> hydrogen peroxide (OO) + CC(CO)CC(=O)O: ΔH 263.6 kJ/mol
  broken: O-C in O=C(O)CC(CO)CO 404.2, O-H in water (O) 496.4
  formed: O-O in hydrogen peroxide (OO) 209.5, C-H in CC(CO)CC(=O)O 427.5

CC(C)CSCC1CC1 + hydrogen peroxide (OO) -> methanol (CO) + CC(O)CSCC1CC1: ΔH -208.8 kJ/mol
  broken: C-C in CC(C)CSCC1CC1 365.1, O-O in hydrogen peroxide (OO) 209.5
  formed: C-O in methanol (CO) 384.1, C-O in CC(O)CSCC1CC1 399.3

CSc1cc2ccc(O)cc2o1 + chlorine (ClCl) -> CSc1cc2ccc(O)c(Cl)c2o1 + hydrogen chloride (Cl): ΔH -120.9 kJ/mol
  broken: C-H in CSc1cc2ccc(O)cc2o1 485.1, Cl-Cl in chlorine (ClCl) 242.0
  formed: C-Cl in CSc1cc2ccc(O)c(Cl)c2o1 416.9, H-Cl in hydrogen chloride (Cl) 431.1